# Reaction enthalpies from bond strengths, computed (gas phase, 298.15 K, bond dissociation enthalpies in kcal/mol, from a machine-learned potential, ±0.6 kcal/mol)

CCOC1CCC1OC(F)(F)F + water, O -> OC1CCC1OC(F)(F)F + ethanol, CCO: ΔH 4.9 kcal/mol
  broken: C-O in CCOC1CCC1OC(F)(F)F 90.5, O-H in water, O 118.6
  formed: C-O in OC1CCC1OC(F)(F)F 99.4, O-H in ethanol, CCO 104.8

CN(C)c1cc2cccc(C(=O)O)c2[nH]1 + hydrogen, [H][H] -> dimethylamine, CNC + O=C(O)c1cccc2cc[nH]c12: ΔH -5.7 kcal/mol
  broken: N-C in CN(C)c1cc2cccc(C(=O)O)c2[nH]1 103.4, H-H in hydrogen, [H][H] 104.1
  formed: N-H in dimethylamine, CNC 93.8, C-H in O=C(O)c1cccc2cc[nH]c12 119.4